**Electron affinities of radicals, calculated (gas phase, 298.15 K, ±1.8 kJ/mol)**

radical: anion, electron affinity (kJ/mol)
CS(=O)CC([NH])O: CS(=O)CC([NH-])O, 179
CS(=O)[CH]C(N)O: CS(=O)[CH-]C(N)O, 183
[CH2]S(=O)CC(N)O: [CH2-]S(=O)CC(N)O, 209
CS(=O)CC(N)[O]: CS(=O)CC(N)[O-], 281